## Calculated conformers (gas phase, atoms numbered as in the SMILES, hydrogens last, ±0.4 kJ/mol)

### CP(C)C(=O)/C=C\[C@@H](O)P(C)C

conformer  shape                                                                                                                      energy above the lowest (kJ/mol)
1          C1-P2-C4-O5 23°; P2-C4-C6-C7 167°; C6-C7-C8-O9 -23°; C7-C8-O9-H22 46°; C7-C8-P10-C11 -80°; hydrogen bond O9-H···O5 1.74 Å  0.0
2          C1-P2-C4-O5 -122°; P2-C4-C6-C7 -164°; C6-C7-C8-O9 145°; C7-C8-O9-H22 170°; C7-C8-P10-C11 60°                               6.8
3          C1-P2-C4-O5 21°; P2-C4-C6-C7 171°; C6-C7-C8-O9 -29°; C7-C8-O9-H22 52°; C7-C8-P10-C11 61°; hydrogen bond O9-H···O5 1.76 Å   7.6
4          C1-P2-C4-O5 17°; P2-C4-C6-C7 -174°; C6-C7-C8-O9 149°; C7-C8-O9-H22 173°; C7-C8-P10-C11 -43°                                8.3
5          C1-P2-C4-O5 18°; P2-C4-C6-C7 -170°; C6-C7-C8-O9 148°; C7-C8-O9-H22 173°; C7-C8-P10-C11 -43°                                8.4

### C[S@@](=O)c1cccc(/C=C/Oc2ccccc2)c1

conformer  shape                                                                           energy above the lowest (kJ/mol)
1          C1-S2-C4-C5 78°; C7-C8-C9-C10 164°; C9-C10-O11-C12 152°; C10-O11-C12-C13 -29°   0.0
2          C1-S2-C4-C5 80°; C7-C8-C9-C10 19°; C9-C10-O11-C12 -152°; C10-O11-C12-C13 27°    2.1
3          C1-S2-C4-C5 -102°; C7-C8-C9-C10 18°; C9-C10-O11-C12 -153°; C10-O11-C12-C13 29°  2.2
4          C1-S2-C4-C5 75°; C7-C8-C9-C10 -165°; C9-C10-O11-C12 3°; C10-O11-C12-C13 86°     2.9

### CC(C)(C)[C@@H](C#N)c1csc(/N=N/C(F)(F)c2n[nH]nc2Cl)n1

conformer  shape                                                                                                   energy above the lowest (kJ/mol)
1          C1-C2-C5-C6 -62°; C2-C5-C8-C9 -96°; S10-C11-N12-N13 177°; N12-N13-C14-F15 -119°; N13-C14-C17-N18 -111°  0.0
2          C1-C2-C5-C6 -60°; C2-C5-C8-C9 -95°; S10-C11-N12-N13 -178°; N12-N13-C14-F15 143°; N13-C14-C17-N18 -99°   4.2
3          C1-C2-C5-C6 -59°; C2-C5-C8-C9 -96°; S10-C11-N12-N13 178°; N12-N13-C14-F15 -140°; N13-C14-C17-N18 100°   4.3
4          C1-C2-C5-C6 -60°; C2-C5-C8-C9 -95°; S10-C11-N12-N13 -177°; N12-N13-C14-F15 41°; N13-C14-C17-N18 10°     4.6
5          C1-C2-C5-C6 -61°; C2-C5-C8-C9 -97°; S10-C11-N12-N13 179°; N12-N13-C14-F15 -36°; N13-C14-C17-N18 -8°     4.7

### C#C[C@@](N)(Cl)C(=O)c1nnno1

conformer  shape                                                                                energy above the lowest (kJ/mol)
1          C2-C3-N4-H14 47°; C2-C3-C6-O7 -4°; C3-C6-C8-N9 -16°; hydrogen bond N4-H···N9 2.16 Å  0.0
2          C2-C3-N4-H14 -175°; C2-C3-C6-O7 141°; C3-C6-C8-N9 -4°                                4.8
3          C2-C3-N4-H14 42°; C2-C3-C6-O7 -6°; C3-C6-C8-N9 -178°                                 13.3
4          C2-C3-N4-H14 -37°; C2-C3-C6-O7 0°; C3-C6-C8-N9 -32°; hydrogen bond N4-H···N9 2.17 Å  15.1
5          C2-C3-N4-H14 73°; C2-C3-C6-O7 -109°; C3-C6-C8-N9 2°; hydrogen bond N4-H···N9 2.27 Å  19.2